Conformers, calculated (isolated molecules, atoms numbered as in the SMILES, hydrogens last, ±0.004 eV)

O=C(CF)CC(=O)[N+](=O)[O-]

{"conformer": "1", "shape": "O1-C2-C3-F4 -171°; O1-C2-C5-C6 -18°; C2-C5-C6-O7 116°; C5-C6-N8-O9 173°", "relative_energy_ev": 0.000}
{"conformer": "2", "shape": "O1-C2-C3-F4 179°; O1-C2-C5-C6 149°; C2-C5-C6-O7 137°; C5-C6-N8-O9 -175°", "relative_energy_ev": 0.012}
{"conformer": "3", "shape": "O1-C2-C3-F4 170°; O1-C2-C5-C6 115°; C2-C5-C6-O7 -7°; C5-C6-N8-O9 -2°", "relative_energy_ev": 0.039}

C#CCCC(=O)/N=C\OC(F)(F)F

{"conformer": "1", "shape": "C2-C3-C4-C5 180°; C3-C4-C5-O6 3°; C4-C5-N7-C8 94°; N7-C8-O9-C10 179°; C8-O9-C10-F11 59°", "relative_energy_ev": 0.000}
{"conformer": "2", "shape": "C2-C3-C4-C5 -71°; C3-C4-C5-O6 -24°; C4-C5-N7-C8 -99°; N7-C8-O9-C10 178°; C8-O9-C10-F11 -60°", "relative_energy_ev": 0.028}
{"conformer": "3", "shape": "C2-C3-C4-C5 -65°; C3-C4-C5-O6 166°; C4-C5-N7-C8 116°; N7-C8-O9-C10 -175°; C8-O9-C10-F11 59°", "relative_energy_ev": 0.040}

CC(=O)CCC(=S)OCC1CC1

{"conformer": "1", "shape": "C1-C2-C4-C5 161°; C2-C4-C5-C6 -67°; C4-C5-C6-S7 -17°; C5-C6-O8-C9 179°; C6-O8-C9-C10 177°", "relative_energy_ev": 0.000}
{"conformer": "2", "shape": "C1-C2-C4-C5 165°; C2-C4-C5-C6 -58°; C4-C5-C6-S7 162°; C5-C6-O8-C9 174°; C6-O8-C9-C10 -172°", "relative_energy_ev": 0.003}
{"conformer": "3", "shape": "C1-C2-C4-C5 171°; C2-C4-C5-C6 177°; C4-C5-C6-S7 95°; C5-C6-O8-C9 177°; C6-O8-C9-C10 178°", "relative_energy_ev": 0.025}
{"conformer": "4", "shape": "C1-C2-C4-C5 168°; C2-C4-C5-C6 -60°; C4-C5-C6-S7 163°; C5-C6-O8-C9 178°; C6-O8-C9-C10 -177°", "relative_energy_ev": 0.030}
{"conformer": "5", "shape": "C1-C2-C4-C5 177°; C2-C4-C5-C6 -62°; C4-C5-C6-S7 159°; C5-C6-O8-C9 -179°; C6-O8-C9-C10 -178°", "relative_energy_ev": 0.064}